Bond strengths of C=C(C)C(N)CC(=O)OC (computed, gas phase, 298.15 K, from a machine-learned potential, ±0.5 kcal/mol):

| bond | radicals formed | bond dissociation enthalpy (kcal/mol) |
| --- | --- | --- |
| C-H | [CH]=C(C)C(N)CC(=O)OC + hydrogen atom, [H] | 112.2 |
| N-H | C=C(C)C([NH])CC(=O)OC + hydrogen atom, [H] | 102.2 |
| C-O | C=C(C)C(N)C[C]=O + methoxy radical, C[O] | 100.7 |
| C-C | C=[C]C(N)CC(=O)OC + methyl radical, [CH3] | 100.0 |
| C-H | [CH2]OC(=O)CC(N)C(=C)C + hydrogen atom, [H] | 99.5 |
| C-H | C=C(C)C(N)[CH]C(=O)OC + hydrogen atom, [H] | 96.5 |
| C-C | [CH2]C(N)C(=C)C + CO[C]=O | 95.3 |
| C-C | C=[C]C + COC(=O)C[CH]N | 91.1 |
| C-O | C=C(C)C(N)CC([O])=O + methyl radical, [CH3] | 88.4 |
| C-H | [CH2]C(=C)C(N)CC(=O)OC + hydrogen atom, [H] | 88.2 |
| C-H | C=C(C)[C](N)CC(=O)OC + hydrogen atom, [H] | 79.3 |
| C-N | C=C(C)[CH]CC(=O)OC + amino radical, [NH2] | 74.6 |
| C-C | C=C(C)[CH]N + [CH2]C(=O)OC | 67.5 |